Distorted molecules: computed positions (Å) and forces (eV/Å, ±0.009); atoms in the order of the SMILES, hydrogens last

CCCC(=N)S(C)(=O)=O

Energy above the relaxed shape: 0.520 eV

atom x y z Fx Fy Fz
C1 -1.469 2.003 -0.588 0.047 -0.018 -0.014
C2 -2.011 0.592 -0.413 -0.078 -0.179 0.013
C3 -0.915 -0.465 -0.442 -1.309 -2.968 -0.143
C4 -0.047 -0.460 0.782 -0.124 -0.223 -0.135
N5 -0.305 0.159 1.852 -0.045 0.036 0.037
S6 1.427 -1.514 0.717 -0.004 -0.054 -0.017
C7 2.514 -0.662 -0.385 0.009 -0.007 -0.019
O8 1.056 -2.761 0.112 0.029 0.005 0.016
O9 2.016 -1.476 2.026 -0.007 0.015 -0.003
H10 -2.276 2.733 -0.590 -0.010 -0.010 0.004
H11 -0.788 2.262 0.220 0.006 0.007 0.012
H12 -0.934 2.098 -1.534 0.009 0.009 -0.011
H13 -2.718 0.366 -1.212 -0.003 0.014 -0.007
H14 -2.553 0.516 0.529 0.004 -0.003 -0.003
H15 -0.287 -0.338 -1.328 -0.075 -0.192 -0.029
H16 -1.415 -1.673 -0.537 1.539 3.545 0.298
H17 0.412 -0.039 2.553 0.012 0.008 -0.009
H18 2.713 0.329 0.011 0.001 0.016 0.007
H19 3.427 -1.254 -0.407 -0.004 0.001 -0.003
H20 2.070 -0.619 -1.376 0.004 -0.004 0.011

CC[C@@H]1O[C@H]1N(C)C

Energy above the relaxed shape: 0.242 eV

atom x y z Fx Fy Fz
C1 -1.791 2.338 -0.490 1.050 1.113 -1.111
C2 -0.540 2.198 0.356 1.264 0.225 -0.738
C3 -0.236 0.752 0.629 -1.431 0.787 1.195
O4 1.072 0.424 1.126 0.082 0.241 -0.028
C5 0.652 0.024 -0.188 1.051 -2.705 -1.442
N6 0.531 -1.415 -0.468 0.141 1.567 0.030
C7 -0.272 -2.162 0.493 0.402 0.188 -0.277
C8 1.859 -1.996 -0.649 -0.173 0.606 0.432
H9 -2.639 1.932 0.001 -0.802 -0.466 0.351
H10 -1.612 1.821 -1.454 -0.407 0.325 0.451
H11 -1.988 3.421 -0.685 0.072 -0.903 0.018
H12 0.359 2.676 -0.139 -0.961 -0.595 0.325
H13 -0.638 2.722 1.282 -0.205 0.302 0.758
H14 -1.045 0.225 1.164 0.426 0.186 -0.352
H15 1.192 0.504 -1.014 -0.231 0.003 0.423
H16 -0.209 -3.211 0.241 -0.243 -0.241 -0.302
H17 0.100 -2.100 1.509 0.140 0.303 0.445
H18 -1.297 -1.816 0.453 -0.121 -0.151 0.007
H19 2.440 -1.442 -1.401 -0.268 -0.153 0.282
H20 2.409 -2.041 0.295 0.216 0.204 0.042
H21 1.725 -3.003 -0.962 -0.005 -0.835 -0.509

C=C/C=C\[C@@H]1C[C@@H]1[C@@H]1CO1

Energy above the relaxed shape: 2.472 eV

atom x y z Fx Fy Fz
C1 -2.931 -3.063 -0.372 0.055 -0.006 -0.009
C2 -2.219 -1.928 -0.340 -0.102 0.063 0.043
C3 -0.780 -1.887 -0.530 -0.365 0.399 0.090
C4 -0.006 -0.787 -0.518 3.112 -3.524 -0.669
C5 -0.151 0.552 -0.337 -12.695 1.594 0.872
C6 0.299 1.731 -0.954 2.866 1.545 -1.696
C7 0.346 1.554 0.527 2.747 0.947 1.722
C8 1.603 1.106 1.189 0.715 0.871 0.218
C9 2.854 1.843 1.008 0.134 -0.014 0.163
O10 2.637 0.593 0.347 -0.120 -0.030 -0.054
H11 -4.001 -3.062 -0.226 0.012 -0.001 -0.005
H12 -2.450 -4.017 -0.547 -0.001 -0.023 0.002
H13 -2.740 -0.996 -0.160 0.059 0.016 -0.015
H14 -0.299 -2.844 -0.697 0.042 0.100 -0.023
H15 1.059 -0.909 -0.667 0.411 -1.152 -0.221
H16 -1.540 0.739 -0.254 3.391 -0.599 -0.188
H17 -0.262 2.560 -1.357 -0.432 -0.485 -0.133
H18 1.190 1.453 -1.499 0.619 0.847 -0.049
H19 -0.232 2.247 1.126 -0.404 -0.507 -0.010
H20 1.479 0.542 2.107 -0.067 -0.019 -0.014
H21 2.853 2.704 0.352 -0.016 -0.002 0.006
H22 3.612 1.823 1.780 0.039 -0.019 -0.031

COc1ccc(/C=C\COC(F)(F)F)cc1

Energy above the relaxed shape: 0.967 eV

atom x y z Fx Fy Fz
C1 -3.921 -1.474 -1.104 0.013 0.001 0.019
O2 -3.480 -1.583 0.236 -0.017 0.000 0.005
C3 -2.186 -1.261 0.487 0.003 -0.001 -0.005
C4 -1.781 -1.365 1.820 0.038 0.013 -0.007
C5 -0.480 -1.060 2.172 -0.040 -0.004 -0.024
C6 0.449 -0.624 1.216 0.032 -0.003 0.027
C7 1.818 -0.299 1.641 0.001 -0.005 -0.014
C8 2.605 0.680 1.173 0.053 -0.037 -0.076
C9 2.193 1.698 0.167 -0.105 0.380 -0.539
O10 2.690 1.279 -1.132 0.661 -0.548 -1.751
C11 2.483 2.062 -2.266 -5.211 4.833 11.786
F12 2.933 3.343 -1.937 0.303 -0.925 -1.155
F13 2.936 1.630 -3.245 3.369 -3.199 -7.276
F14 1.104 2.290 -2.324 0.952 -0.526 -1.001
C15 0.035 -0.551 -0.111 0.004 -0.010 -0.034
C16 -1.272 -0.862 -0.483 -0.010 -0.010 -0.004
H17 -4.969 -1.750 -1.097 -0.005 -0.001 0.000
H18 -3.814 -0.453 -1.470 -0.003 0.001 -0.009
H19 -3.369 -2.154 -1.755 0.002 -0.002 -0.011
H20 -2.501 -1.690 2.556 -0.015 -0.008 0.014
H21 -0.175 -1.148 3.207 0.002 0.001 0.004
H22 2.217 -0.918 2.437 -0.006 0.006 0.013
H23 3.607 0.773 1.571 -0.019 -0.007 0.001
H24 2.632 2.666 0.399 -0.023 0.005 -0.001
H25 1.110 1.790 0.115 0.019 0.019 0.001
H26 0.744 -0.280 -0.881 0.005 0.023 0.015
H27 -1.550 -0.800 -1.524 -0.002 0.003 0.019

OCC[C@@H]1CC=CCC1

Energy above the relaxed shape: 0.511 eV

atom x y z Fx Fy Fz
O1 1.394 2.069 1.779 -0.025 -0.002 -0.020
C2 0.342 1.272 2.310 0.256 -0.111 0.065
C3 0.414 -0.091 1.659 2.788 -1.319 0.767
C4 0.279 -0.076 0.141 0.238 -0.119 0.049
C5 -1.025 0.575 -0.316 -0.037 -0.004 0.060
C6 -1.314 0.327 -1.769 -0.005 0.000 0.006
C7 -0.667 -0.579 -2.505 0.018 -0.029 -0.019
C8 0.395 -1.480 -1.944 -0.013 0.013 -0.010
C9 0.366 -1.492 -0.421 -0.008 0.008 -0.030
H10 1.364 2.929 2.197 -0.003 0.035 0.014
H11 -0.628 1.740 2.113 -0.012 -0.045 -0.034
H12 0.449 1.168 3.393 -0.011 0.003 -0.011
H13 -0.378 -0.716 2.085 0.164 -0.079 0.050
H14 1.556 -0.644 1.984 -3.349 1.608 -0.930
H15 1.108 0.506 -0.271 -0.011 -0.002 0.003
H16 -1.858 0.197 0.290 0.000 0.006 -0.004
H17 -0.988 1.652 -0.140 -0.001 0.015 0.001
H18 -2.088 0.927 -2.231 0.009 0.006 0.009
H19 -0.912 -0.682 -3.555 0.000 0.008 0.008
H20 0.260 -2.490 -2.335 -0.001 -0.003 0.004
H21 1.378 -1.149 -2.296 -0.003 0.002 0.002
H22 1.251 -1.997 -0.030 0.002 0.011 0.015
H23 -0.507 -2.059 -0.080 0.004 -0.001 0.003

C=CC[C@@H]1CC[C@@H](C2CCC2)C1=O

Energy above the relaxed shape: 1.496 eV

atom x y z Fx Fy Fz
C1 -4.399 -2.252 -0.216 0.969 1.272 -2.958
C2 -3.247 -2.386 0.410 1.396 0.179 -3.449
C3 -1.881 -2.199 -0.280 -3.160 4.055 1.643
C4 -1.137 -1.064 0.484 1.293 -2.395 -1.019
C5 -1.670 0.291 0.390 -1.759 1.788 1.517
C6 -0.529 1.221 0.699 0.455 1.420 -4.212
C7 0.581 0.582 -0.196 0.985 -0.003 1.275
C8 2.011 0.937 0.192 -0.485 0.702 -1.413
C9 2.521 2.424 -0.044 -1.614 0.384 4.486
C10 3.846 1.826 -0.342 1.687 1.444 -2.454
C11 3.217 0.494 -0.685 -2.127 0.861 -1.901
C12 0.301 -0.913 -0.116 -0.605 0.486 1.010
O13 1.061 -1.805 -0.392 -0.079 -0.138 -0.144
H14 -5.306 -2.394 0.235 -2.063 -0.461 1.249
H15 -4.480 -1.904 -1.296 0.371 -0.490 1.488
H16 -3.240 -2.767 1.351 0.129 -0.824 2.853
H17 -2.030 -1.923 -1.308 -0.192 0.406 -0.473
H18 -1.342 -3.033 -0.303 2.315 -3.533 0.343
H19 -1.018 -1.345 1.541 0.077 -0.088 -0.190
H20 -2.511 0.536 1.028 -0.154 -0.497 0.679
H21 -2.127 0.525 -0.532 0.078 0.046 -1.673
H22 -0.701 2.291 0.336 0.024 -1.371 0.619
H23 -0.255 1.267 1.693 0.581 -0.180 2.163
H24 0.460 0.851 -1.222 -0.431 0.415 -0.906
H25 2.168 0.608 1.181 0.334 -0.074 1.409
H26 2.000 2.937 -0.816 -0.167 0.084 -1.037
H27 2.412 3.135 0.901 0.382 -1.392 -1.799
H28 4.535 1.745 0.451 0.443 0.037 1.306
H29 4.375 2.434 -1.122 -0.098 -0.973 0.293
H30 2.814 0.541 -1.763 0.912 -0.483 1.369
H31 3.675 -0.431 -0.439 0.503 -0.677 -0.071

C[C@@H](CC=O)C1CCC1

Energy above the relaxed shape: 0.218 eV

atom x y z Fx Fy Fz
C1 0.767 1.345 -1.309 0.580 -0.669 -0.327
C2 0.616 0.180 -0.272 0.895 2.032 -1.158
C3 1.600 0.411 0.859 -0.773 -1.292 0.560
C4 3.048 0.215 0.577 0.231 0.114 -0.233
O5 3.473 -0.204 -0.475 0.244 0.040 0.364
C6 -0.807 0.108 0.176 0.664 -0.962 0.599
C7 -1.201 -1.135 1.009 0.533 -0.637 -0.069
C8 -2.531 -1.139 0.261 -1.026 -1.134 0.088
C9 -1.846 -0.337 -0.840 -1.133 1.142 -0.873
H10 0.505 2.303 -0.858 0.095 -0.009 0.065
H11 0.118 1.204 -2.180 -0.052 -0.071 0.236
H12 1.802 1.384 -1.718 -0.666 0.070 0.473
H13 0.908 -0.724 -0.767 -0.026 -0.673 -0.318
H14 1.474 1.379 1.290 -0.141 0.805 0.474
H15 1.349 -0.326 1.653 0.246 0.404 -0.022
H16 3.724 0.500 1.431 -0.193 -0.255 -0.549
H17 -1.105 1.007 0.699 -0.144 0.352 0.038
H18 -0.581 -2.010 0.690 -0.414 0.648 0.293
H19 -1.213 -1.074 2.086 0.035 0.014 0.318
H20 -3.307 -0.560 0.778 0.278 -0.060 -0.116
H21 -2.964 -2.135 0.012 0.280 0.743 0.077
H22 -2.437 0.478 -1.308 0.336 -0.604 0.098
H23 -1.434 -0.978 -1.615 0.152 0.002 -0.014

OB(O)C[C@@H](O)C(O)O

Energy above the relaxed shape: 0.240 eV

atom x y z Fx Fy Fz
O1 0.989 -0.703 -2.564 -1.932 4.206 -0.238
B2 0.909 -1.375 -1.416 0.304 -1.073 0.639
O3 1.476 -2.615 -1.442 0.064 -0.472 0.417
C4 0.232 -0.884 -0.076 -0.074 0.100 -0.056
C5 0.201 0.630 0.078 0.040 -0.010 0.074
O6 -0.406 1.270 -1.045 0.075 -0.052 -0.143
C7 -0.532 1.092 1.327 -0.008 0.005 0.009
O8 -1.880 0.696 1.173 0.014 -0.021 -0.034
O9 0.082 0.495 2.430 0.000 0.006 0.007
H10 0.484 0.218 -2.396 1.554 -2.728 -0.676
H11 1.826 -2.816 -2.313 -0.034 0.048 0.037
H12 -0.797 -1.258 -0.043 0.019 0.005 -0.007
H13 0.735 -1.325 0.784 0.022 -0.006 -0.033
H14 1.215 1.027 0.126 -0.014 -0.004 0.001
H15 -1.350 1.092 -0.975 -0.026 -0.022 -0.003
H16 -0.484 2.182 1.397 0.007 0.006 0.000
H17 -2.441 1.259 1.707 -0.021 0.022 0.021
H18 -0.212 0.931 3.231 0.007 -0.010 -0.014